**Enthalpies of isomers (calculated, gas phase, 298.15 K)**

C8H12O3 (±0.9 kJ/mol)

isomer: ΔH relative to the lowest isomer listed (kJ/mol)
CC(=O)C/C=C/C(=O)CCO: 0
CC(=O)C/C=C\C(=O)CCO: 2

C10H11Br (±2 kJ/mol)

Cc1cccc(/C=C/CBr)c1: 0
Cc1ccc(/C=C/CBr)cc1: 0
BrC/C=C/Cc1ccccc1: 19
Br/C=C\CCc1ccccc1: 25
Brc1cccc(C2CCC2)c1: 43
Brc1ccc(C2CCC2)cc1: 44

C17H25ClN4O2 (±1.4 kJ/mol)

CNc1cc(Cl)c(CO/C=N/C2CCCC2)nc1N(C)CC(C)=O: 0
CNc1cc(Cl)c(CO/C=N\C2CCCC2)nc1N(C)CC(C)=O: 11